Calculated bond dissociation enthalpy by substituent (isolated molecules, 298.15 K, ±2 kJ/mol)

substituent: molecule | product | bond dissociation enthalpy (kJ/mol)
H: C=CCC(C=C)OC(C)=O | C=CC[CH]OC(C)=O + [CH]=C | 416
acetyl: C=CCC(C=C)OC(=O)CC(C)=O | C=CC[CH]OC(=O)CC(C)=O + [CH]=C | 418
methoxy: C=CCC(C=C)OC(=O)COC | C=CC[CH]OC(=O)COC + [CH]=C | 418
methylthio: C=CCC(C=C)OC(=O)CSC | C=CC[CH]OC(=O)CSC + [CH]=C | 419
phenyl: C=CCC(C=C)OC(=O)Cc1ccccc1 | C=CC[CH]OC(=O)Cc1ccccc1 + [CH]=C | 421
2-thienyl: C=CCC(C=C)OC(=O)Cc1cccs1 | C=CC[CH]OC(=O)Cc1cccs1 + [CH]=C | 425